Bond dissociation enthalpies of CC(=O)NCOC(C)=O, computed (isolated molecules, 298.15 K, from a machine-learned potential, ±0.02 eV)

bond  radicals formed            bond dissociation enthalpy (eV)
C-O   [CH2]NC(C)=O + CC([O])=O   3.739
C-C   [CH3] + CC(=O)OCN[C]=O     3.864
C-C   CC(=O)NCO[C]=O + [CH3]     4.122
C-H   CC(=O)N[CH]OC(C)=O + [H]   4.256
C-H   [CH2]C(=O)NCOC(C)=O + [H]  4.266
C-N   C[C]=O + CC(=O)OC[NH]      4.268
C-H   [CH2]C(=O)OCNC(C)=O + [H]  4.272
C-N   CC([NH])=O + [CH2]OC(C)=O  4.292
C-O   CC(=O)NC[O] + C[C]=O       4.376
N-H   CC(=O)[N]COC(C)=O + [H]    4.791